Geometry (computed, isolated molecules, Å, at the energy minimum)

52
C16H28FN5O2
H -0.15 -1.11 -2.77
H 1.00 0.47 -4.96
N 0.32 -1.33 -1.90
C -2.48 3.80 -0.88
C -3.21 -0.48 -0.07
H -1.63 0.06 -1.42
H 1.05 2.49 2.45
H 4.07 -4.59 0.57
H 2.16 1.49 0.48
N -0.61 1.24 2.45
H 5.56 -2.67 1.27
O -1.94 1.62 -0.14
C 1.68 0.67 -2.05
H 3.14 -2.70 1.93
C 1.09 1.35 0.63
C -2.52 2.33 -1.21
C -0.78 -0.38 0.51
F -4.59 -1.23 1.70
H -3.56 2.00 -1.37
H -0.49 -0.81 2.58
C -1.87 0.21 -0.37
H -4.02 0.25 -0.13
H 1.40 0.78 2.68
H 5.14 -1.80 -0.27
H -2.70 -0.57 3.34
C -3.26 -1.08 1.33
H -2.83 -2.09 1.34
C -1.06 -0.07 2.01
H -0.86 -1.46 0.38
N 1.80 0.85 -3.32
H -1.97 2.12 -2.13
H -1.45 4.13 -0.75
C 0.67 -0.03 0.11
C 3.38 -2.50 0.90
H -2.93 4.38 -1.68
H -1.18 1.93 1.97
H -3.01 0.80 2.27
H 2.38 1.25 -1.48
C 4.84 -2.50 0.49
C 2.49 -1.55 0.22
C 0.78 1.49 2.12
C 3.96 -3.63 0.08
N 1.51 -1.01 0.82
H -3.41 -1.25 -0.81
H 3.67 -3.69 -0.96
H 2.74 -1.33 -0.82
C -2.55 -0.19 2.32
H 0.55 2.11 0.07
H 1.13 -1.88 -2.16
H -3.02 4.00 0.04
N 0.78 -0.10 -1.35
O 0.79 0.19 -4.07
SMILES: CCO[C@@H]1C[C@H](F)C[C@@H]2NCC[C@](/N=C/C3CC3)(N(N)/C=N\O)[C@@H]21

27
C13H12O2
C -0.64 0.98 -1.65
C -1.78 0.20 -1.68
C 0.87 -0.10 1.65
H 3.28 -0.35 4.69
H 4.18 -0.06 2.41
C 2.61 -0.28 3.85
O -2.26 1.04 -3.78
H -1.42 0.77 -5.57
H -0.70 -0.30 3.11
C 3.12 -0.11 2.56
H -0.44 1.68 -2.45
H 2.66 0.08 0.48
O -2.71 0.22 -2.69
H -2.48 -0.57 -5.07
H 0.83 -0.48 5.03
C -1.72 0.14 -4.74
C -1.21 -0.77 0.43
H -2.96 -1.29 -0.70
C 2.26 -0.02 1.48
H -1.43 -1.48 1.23
H -0.86 -0.39 -4.34
H 1.10 1.50 -0.52
C -2.07 -0.69 -0.65
C 1.23 -0.36 4.04
C 0.22 0.87 -0.56
C 0.37 -0.26 2.95
C -0.05 0.00 0.50
SMILES: COOc1ccc(-c2ccccc2)cc1

28
C10H12N2O3S
H -4.24 -0.42 -2.54
H -4.21 -1.60 -1.34
H -1.41 -1.11 0.82
C -0.90 -0.43 0.16
C -1.00 1.34 -1.51
C 1.51 -1.10 0.93
H 3.00 1.24 0.05
H 2.83 -1.71 -0.66
C 2.62 0.44 -0.59
H 3.15 0.51 -1.54
O 2.71 -0.90 2.99
H 3.68 -1.00 0.72
C 0.39 1.41 -1.54
N -3.74 -0.81 -1.76
H -1.61 2.00 -2.11
C -1.63 0.42 -0.66
C 2.79 -0.93 0.10
H 1.25 -2.16 1.06
O -3.77 -0.20 0.63
S -3.38 0.34 -0.64
C 1.73 -0.57 2.36
H -0.02 0.54 2.32
C 0.49 -0.35 0.12
O -3.89 1.58 -1.12
N 0.76 0.23 2.87
H 0.88 2.11 -2.20
C 1.13 0.56 -0.73
H 0.88 0.57 3.80
SMILES: NC(=O)[C@@H]1CCc2ccc(S(N)(=O)=O)cc21

44
C14H20N6O3S
C -0.10 3.67 -1.00
H -3.89 2.80 0.21
H -3.37 2.98 -1.47
N 1.33 -5.74 -0.28
C 0.55 -2.70 1.18
C 1.40 -2.01 2.01
H -1.67 2.22 0.79
N -0.74 -2.31 0.80
C -0.09 -0.08 -0.60
H 0.79 -0.69 -0.43
C -3.06 3.09 -0.43
N 2.48 -5.60 0.36
H 1.88 1.84 0.90
O -0.97 -0.09 1.90
H 1.16 -6.55 -0.86
H 1.09 1.45 -1.30
H 0.57 3.76 -1.85
H 3.31 -1.92 2.98
C 1.03 -3.93 0.67
H -1.20 -2.91 0.14
N -1.95 2.18 -0.18
C -1.58 0.50 -2.39
H -0.80 4.50 -1.05
H -2.48 0.36 -1.80
S -1.25 -0.74 0.66
N 0.42 -4.79 -0.16
H -1.73 0.16 -3.42
N -1.23 1.89 -2.39
H -2.83 4.14 -0.25
C 0.30 1.39 -0.54
H 0.27 1.86 1.59
C 3.18 -3.70 1.84
C 2.70 -2.51 2.32
O -2.58 -0.87 0.16
H -0.49 2.07 -3.05
C 0.84 2.10 0.70
C -0.81 2.31 -1.05
C 0.69 3.61 0.32
C 2.31 -4.42 0.99
H 4.16 -4.07 2.10
H 0.16 4.14 1.11
H 1.08 -1.08 2.45
H 1.66 4.09 0.21
O -0.55 -0.39 -1.89
SMILES: CN[C@@]12CCC[C@H]1[C@@H](S(=O)(=O)Nc1cccc3n[nH]nc13)OCN2

44
C14H20N6O3S
N -2.28 2.66 -0.53
H 5.13 -1.32 1.30
H -0.08 -3.09 -1.96
H 1.69 0.78 0.42
C 0.66 0.79 0.77
O -2.18 0.58 -1.73
C -1.45 1.92 0.44
C -3.12 1.41 2.19
H -2.59 1.77 3.06
H -3.21 2.21 -2.33
C 2.66 -2.07 -0.29
N -2.19 0.90 1.19
H -1.24 3.22 2.20
H -1.45 2.37 -2.42
H 0.24 -5.02 -0.49
H 0.15 1.99 -0.95
C 1.97 -4.29 0.50
C -0.65 2.78 1.40
C -0.93 0.17 -1.23
C 1.58 -2.00 -1.21
H 1.36 2.36 2.15
C 0.74 -3.08 -1.26
C 0.94 -4.20 -0.40
N 3.94 -2.96 1.31
H -0.22 3.60 0.82
N 4.32 -1.76 0.90
C 2.85 -3.19 0.55
S 0.12 -0.24 -2.66
C -2.28 2.01 -1.82
H 2.19 -0.13 -1.81
C 0.45 1.83 1.91
N 1.49 -0.84 -2.00
H -3.76 0.59 2.51
N 3.62 -1.16 -0.04
H 0.11 1.32 2.81
H 0.42 -0.21 1.11
H -3.77 2.22 1.83
O 0.51 0.97 -3.30
H -1.07 -0.78 -0.71
C -0.32 1.22 -0.33
O -0.53 -1.29 -3.38
H 2.11 -5.15 1.13
H -3.22 2.74 -0.17
H -2.70 0.34 0.52
SMILES: CN[C@@]12CCC[C@H]1[C@H](S(=O)(=O)Nc1cccc3n[nH]nc13)OCN2